**Bond dissociation enthalpies of N#CC(N)Cc1ccc([N+](=O)[O-])cc1, computed (gas phase, 298.15 K, ±0.6 kcal/mol)**

bond,radicals formed,bond dissociation enthalpy (kcal/mol)
C-H,N#CC(N)Cc1c[c]c([N+](=O)[O-])cc1 + hydrogen atom ([H]),115.7
C-H,N#CC(N)Cc1[c]cc([N+](=O)[O-])cc1 + hydrogen atom ([H]),113.7
C-C,[C]#N + N[CH]Cc1ccc([N+](=O)[O-])cc1,111.6
C-C,[CH2]C(N)C#N + O=[N+]([O-])c1cc[c]cc1,105.5
N-H,N#CC([NH])Cc1ccc([N+](=O)[O-])cc1 + hydrogen atom ([H]),103.8
C-H,N#CC(N)[CH]c1ccc([N+](=O)[O-])cc1 + hydrogen atom ([H]),90.8
C-H,N#C[C](N)Cc1ccc([N+](=O)[O-])cc1 + hydrogen atom ([H]),83.5
C-N,N#C[CH]Cc1ccc([N+](=O)[O-])cc1 + amino radical ([NH2]),79.7
C-N,N#CC(N)Cc1cc[c]cc1 + O=[N+][O-],73.4
C-C,N#C[CH]N + [CH2]c1ccc([N+](=O)[O-])cc1,61.8